## Conformers, computed (gas phase, atoms numbered as in the SMILES, hydrogens last, ±0.1 kcal/mol)

### CO[C@@H]1CC[C@@](S)(N(C)C)[C@H](CC(=O)[C@@H]2CCCNCC2)C1

conformer: shape, ΔE (kcal/mol)
- 1: C1-O2-C3-C4 -168°; C5-C6-S7-H31 165°; C5-C6-N8-C9 55°; C6-C11-C12-C13 80°; C11-C12-C13-O14 41°; O2 on C3 equatorial; S7 on C6 axial; N8 on C6 equatorial; C12 on C11 equatorial, 0.00
- 2: C1-O2-C3-C4 -169°; C5-C6-S7-H31 -174°; C5-C6-N8-C9 -155°; C6-C11-C12-C13 169°; C11-C12-C13-O14 -27°; O2 on C3 equatorial; S7 on C6 axial; N8 on C6 equatorial; C12 on C11 equatorial, 1.59
- 3: C1-O2-C3-C4 58°; C5-C6-S7-H31 37°; C5-C6-N8-C9 52°; C6-C11-C12-C13 73°; C11-C12-C13-O14 54°; O2 on C3 equatorial; S7 on C6 axial; N8 on C6 equatorial; C12 on C11 equatorial, 1.93
- 4: C1-O2-C3-C4 -174°; C5-C6-S7-H31 -67°; C5-C6-N8-C9 165°; C6-C11-C12-C13 152°; C11-C12-C13-O14 3°, 4.00
- 5: C1-O2-C3-C4 -162°; C5-C6-S7-H31 -43°; C5-C6-N8-C9 -67°; C6-C11-C12-C13 83°; C11-C12-C13-O14 38°, 5.48

### CO[C@@H]1CC[C@@H](S)[C@@](OC)(OC(F)(F)F)[C@@](C)([N+](=O)[O-])C1

- 1: C1-O2-C3-C4 -156°; C5-C6-S7-H31 178°; C6-C8-O9-C10 179°; C6-C8-O11-C12 -75°; C8-O11-C12-F13 27°, 0.00
- 2: C1-O2-C3-C4 -82°; C5-C6-S7-H31 68°; C6-C8-O9-C10 34°; C6-C8-O11-C12 -77°; C8-O11-C12-F13 52°, 0.27
- 3: C1-O2-C3-C4 -83°; C5-C6-S7-H31 70°; C6-C8-O9-C10 15°; C6-C8-O11-C12 -99°; C8-O11-C12-F13 167°, 1.62
- 4: C1-O2-C3-C4 -152°; C5-C6-S7-H31 58°; C6-C8-O9-C10 55°; C6-C8-O11-C12 -174°; C8-O11-C12-F13 51°, 1.86
- 5: C1-O2-C3-C4 -156°; C5-C6-S7-H31 -177°; C6-C8-O9-C10 72°; C6-C8-O11-C12 -11°; C8-O11-C12-F13 64°, 1.90

### CO[C@@H]1CC[C@@H](S)[C@@](OC)(OC(F)(F)F)[C@](C)([N+](=O)[O-])C1

- 1: C1-O2-C3-C4 -63°; C5-C6-S7-H31 54°; C6-C8-O9-C10 4°; C6-C8-O11-C12 -121°; C8-O11-C12-F13 -68°, 0.00
- 2: C1-O2-C3-C4 -159°; C5-C6-S7-H31 49°; C6-C8-O9-C10 -43°; C6-C8-O11-C12 -116°; C8-O11-C12-F13 -66°, 0.13
- 3: C1-O2-C3-C4 -73°; C5-C6-S7-H31 59°; C6-C8-O9-C10 13°; C6-C8-O11-C12 -121°; C8-O11-C12-F13 54°, 0.93
- 4: C1-O2-C3-C4 -69°; C5-C6-S7-H31 157°; C6-C8-O9-C10 -40°; C6-C8-O11-C12 -132°; C8-O11-C12-F13 69°, 1.82
- 5: C1-O2-C3-C4 -154°; C5-C6-S7-H31 166°; C6-C8-O9-C10 -32°; C6-C8-O11-C12 -121°; C8-O11-C12-F13 179°, 2.01